## Isomers (computed, isolated molecules, 298.15 K, from a machine-learned potential, ±0.2 kcal/mol)

### C8H16N2O

isomer: ΔH relative to the lowest isomer listed (kcal/mol)
C=C[C@@H](CN)O/C=C/N(C)C: 0.0
C=C[C@@H](CN)O/C=C\N(C)C: 0.7

### C8H10O3

CC(=O)O/C=C\[C@@H]1C[C@H]1C=O: 0.0
CC(=O)O/C=C\[C@@H]1C[C@@H]1C=O: 1.0
CC(=O)O/C=C/[C@@H]1C[C@@H]1C=O: 1.4
CC(=O)O/C=C/[C@@H]1C[C@H]1C=O: 1.4

### C10H13N

N#C[C@@H]1CCC=C[C@H]1C1CC1: 0.0
N#C[C@@H]1CCC=C[C@@H]1C1CC1: 0.2

### C10H15NO

C=C/C=C/N[C@@H](C=C)CC(C)=O: 0.0
C=C/C=C\N[C@@H](C=C)CC(C)=O: 0.4